**Computed effects of one substituent (gas phase, 298.15 K, ±2 kJ/mol)**

Bond dissociation enthalpy:

{"substituent": "methyl", "molecule": "COCc1cccc(C)c1", "product": "[CH2]OC + Cc1c[c]ccc1", "bond_dissociation_enthalpy_kj_per_mol": 413.3}
{"substituent": "hydroperoxy", "molecule": "COCc1cccc(OO)c1", "product": "[CH2]OC + OOc1c[c]ccc1", "bond_dissociation_enthalpy_kj_per_mol": 414.4}
{"substituent": "diazomethyl", "molecule": "COCc1cccc(C=[N+]=[N-])c1", "product": "[CH2]OC + [N-]=[N+]=Cc1c[c]ccc1", "bond_dissociation_enthalpy_kj_per_mol": 414.5}
{"substituent": "2-oxopropyl", "molecule": "COCc1cccc(CC(C)=O)c1", "product": "[CH2]OC + CC(=O)Cc1c[c]ccc1", "bond_dissociation_enthalpy_kj_per_mol": 414.8}
{"substituent": "methylperoxy", "molecule": "COCc1cccc(OOC)c1", "product": "[CH2]OC + COOc1c[c]ccc1", "bond_dissociation_enthalpy_kj_per_mol": 414.8}
{"substituent": "phosphono", "molecule": "COCc1cccc(P(=O)(O)O)c1", "product": "[CH2]OC + O=P(O)(O)c1c[c]ccc1", "bond_dissociation_enthalpy_kj_per_mol": 415.7}
{"substituent": "trifluoromethoxy", "molecule": "COCc1cccc(OC(F)(F)F)c1", "product": "[CH2]OC + FC(F)(F)Oc1c[c]ccc1", "bond_dissociation_enthalpy_kj_per_mol": 416.4}
{"substituent": "nitroamino", "molecule": "COCc1cccc(N[N+](=O)[O-])c1", "product": "[CH2]OC + O=[N+]([O-])Nc1c[c]ccc1", "bond_dissociation_enthalpy_kj_per_mol": 417.6}

{"substituent": "ethynyl", "molecule": "C#Cc1cccc(S(=O)(=O)NCN)c1", "product": "C#Cc1cccc(S(=O)(=O)[N]CN)c1 + [H]", "bond_dissociation_enthalpy_kj_per_mol": 421.6}
{"substituent": "chloro", "molecule": "NCNS(=O)(=O)c1cccc(Cl)c1", "product": "NC[N]S(=O)(=O)c1cccc(Cl)c1 + [H]", "bond_dissociation_enthalpy_kj_per_mol": 421.8}
{"substituent": "bromo", "molecule": "NCNS(=O)(=O)c1cccc(Br)c1", "product": "NC[N]S(=O)(=O)c1cccc(Br)c1 + [H]", "bond_dissociation_enthalpy_kj_per_mol": 421.9}
{"substituent": "cyano", "molecule": "N#Cc1cccc(S(=O)(=O)NCN)c1", "product": "N#Cc1cccc(S(=O)(=O)[N]CN)c1 + [H]", "bond_dissociation_enthalpy_kj_per_mol": 423.2}
{"substituent": "fluoro", "molecule": "NCNS(=O)(=O)c1cccc(F)c1", "product": "NC[N]S(=O)(=O)c1cccc(F)c1 + [H]", "bond_dissociation_enthalpy_kj_per_mol": 424.4}
{"substituent": "methyl", "molecule": "Cc1cccc(S(=O)(=O)NCN)c1", "product": "Cc1cccc(S(=O)(=O)[N]CN)c1 + [H]", "bond_dissociation_enthalpy_kj_per_mol": 426.5}
{"substituent": "methoxy", "molecule": "COc1cccc(S(=O)(=O)NCN)c1", "product": "COc1cccc(S(=O)(=O)[N]CN)c1 + [H]", "bond_dissociation_enthalpy_kj_per_mol": 428.2}
{"substituent": "phenyl", "molecule": "NCNS(=O)(=O)c1cccc(-c2ccccc2)c1", "product": "NC[N]S(=O)(=O)c1cccc(-c2ccccc2)c1 + [H]", "bond_dissociation_enthalpy_kj_per_mol": 428.3}
{"substituent": "vinyl", "molecule": "C=Cc1cccc(S(=O)(=O)NCN)c1", "product": "C=Cc1cccc(S(=O)(=O)[N]CN)c1 + [H]", "bond_dissociation_enthalpy_kj_per_mol": 428.6}
{"substituent": "formyl", "molecule": "NCNS(=O)(=O)c1cccc(C=O)c1", "product": "NC[N]S(=O)(=O)c1cccc(C=O)c1 + [H]", "bond_dissociation_enthalpy_kj_per_mol": 430.3}
{"substituent": "cyclopropyl", "molecule": "NCNS(=O)(=O)c1cccc(C2CC2)c1", "product": "NC[N]S(=O)(=O)c1cccc(C2CC2)c1 + [H]", "bond_dissociation_enthalpy_kj_per_mol": 431.2}
{"substituent": "dimethylamino", "molecule": "CN(C)c1cccc(S(=O)(=O)NCN)c1", "product": "CN(C)c1cccc(S(=O)(=O)[N]CN)c1 + [H]", "bond_dissociation_enthalpy_kj_per_mol": 432.6}

Proton affinity:

{"substituent": "cyano", "molecule": "N#Cc1cc(Cl)on1", "product": "N#Cc1cc(Cl)o[nH+]1", "proton_affinity_kj_per_mol": 775.9}
{"substituent": "carboxy", "molecule": "O=C(O)c1cc(Cl)on1", "product": "O=C(O)c1cc(Cl)o[nH+]1", "proton_affinity_kj_per_mol": 823.5}
{"substituent": "bromo", "molecule": "Clc1cc(Br)no1", "product": "Clc1cc(Br)[nH+]o1", "proton_affinity_kj_per_mol": 824.2}
{"substituent": "carbamoyl", "molecule": "NC(=O)c1cc(Cl)on1", "product": "NC(=O)c1cc(Cl)o[nH+]1", "proton_affinity_kj_per_mol": 824.7}
{"substituent": "ethynyl", "molecule": "C#Cc1cc(Cl)on1", "product": "C#Cc1cc(Cl)o[nH+]1", "proton_affinity_kj_per_mol": 839.2}
{"substituent": "vinyl", "molecule": "C=Cc1cc(Cl)on1", "product": "C=Cc1cc(Cl)o[nH+]1", "proton_affinity_kj_per_mol": 856.8}
{"substituent": "isopropyl", "molecule": "CC(C)c1cc(Cl)on1", "product": "CC(C)c1cc(Cl)o[nH+]1", "proton_affinity_kj_per_mol": 868.4}
{"substituent": "phenyl", "molecule": "Clc1cc(-c2ccccc2)no1", "product": "Clc1cc(-c2ccccc2)[nH+]o1", "proton_affinity_kj_per_mol": 872.1}
{"substituent": "cyclopropyl", "molecule": "Clc1cc(C2CC2)no1", "product": "Clc1cc(C2CC2)[nH+]o1", "proton_affinity_kj_per_mol": 874.3}
{"substituent": "benzyl", "molecule": "Clc1cc(Cc2ccccc2)no1", "product": "Clc1cc(Cc2ccccc2)[nH+]o1", "proton_affinity_kj_per_mol": 880.5}
{"substituent": "acetamido", "molecule": "CC(=O)Nc1cc(Cl)on1", "product": "CC(=O)Nc1cc(Cl)o[nH+]1", "proton_affinity_kj_per_mol": 886.9}
{"substituent": "dimethylamino", "molecule": "CN(C)c1cc(Cl)on1", "product": "CN(C)c1cc(Cl)o[nH+]1", "proton_affinity_kj_per_mol": 907.5}